Computed proton affinities (isolated molecules, 298.15 K, ±0.5 kcal/mol)

O=[N+]([O-])c1ccnc(Cc2ccccc2)n1:

ion formed,atom,proton affinity (kcal/mol)
O=[N+]([O-])c1cc[nH+]c(Cc2ccccc2)n1,N,211.8
O=[N+]([O-])c1ccnc(Cc2ccccc2)[nH+]1,N,211.2

O=[N+]([O-])c1ccnc(S)n1:

ion formed,atom,proton affinity (kcal/mol)
O=[N+]([O-])c1cc[nH+]c(S)n1,N,201.1
O=[N+]([O-])c1ccnc(S)[nH+]1,N,201.0
O=[N+]([O-])c1ccnc([SH2+])n1,S,172.9

O=[N+]([O-])c1nccc(C2CC2)n1:

ion formed,atom,proton affinity (kcal/mol)
O=[N+]([O-])c1nc(C2CC2)cc[nH+]1,N,210.5
O=[N+]([O-])c1nccc(C2CC2)[nH+]1,N,207.5

O=[N+]([O-])c1nccc(CO)n1:

ion formed,atom,proton affinity (kcal/mol)
O=[N+]([O-])c1nccc(CO)[nH+]1,N,207.5
O=[N+]([O-])c1nc(CO)cc[nH+]1,N,206.2